Computed bonds broken and formed (gas phase, 298.15 K, bond dissociation enthalpies in kJ/mol, ±2 kJ/mol)

CC(C)OC(=O)CC(F)F + hydrogen sulfide, S -> methanethiol, CS + CCOC(=O)CC(F)F: ΔH 35.8 kJ/mol
  broken: C-C in CC(C)OC(=O)CC(F)F 377.7, S-H in hydrogen sulfide, S 380.5
  formed: C-S in methanethiol, CS 311.1, C-H in CCOC(=O)CC(F)F 411.3

CC(C)OC(=O)CC1CCC1 + ammonia, N -> CC(C)N + carboxymethylcyclobutane, O=C(O)CC1CCC1: ΔH 10.0 kJ/mol
  broken: C-O in CC(C)OC(=O)CC1CCC1 379.2, N-H in ammonia, N 448.6
  formed: C-N in CC(C)N 359.6, O-H in carboxymethylcyclobutane, O=C(O)CC1CCC1 458.2